Interaction energies of NCCO[SiH2]N and methanethiol (CS), Si···S (computed, gas phase, molecules kept rigid in the shapes that they have in contact, zero with the same shapes far apart, ±0.004 eV)

distance (Å)	energy (eV)
3.31	-0.126
3.51	-0.214
3.71	-0.235
3.91	-0.223
4.11	-0.198
4.41	-0.154
4.71	-0.116
5.21	-0.072
5.71	-0.045
6.71	-0.019
7.71	-0.010
9.71	-0.003